Calculated conformers (isolated molecules, atoms numbered as in the SMILES, hydrogens last, ±0.4 kJ/mol)

**O[C@@H]([C@@H]1Cc2nc[nH]c2CN1)[C@@]12CCCC[C@@H]1C2**

{"conformer": "1", "shape": "H19-O1-C2-C3 -30°; O1-C2-C3-C4 174°; O1-C2-C12-C13 -66°; hydrogen bond O1-H···N11 2.06 Å", "energy_above_the_lowest_kj_per_mol": 0.00}
{"conformer": "2", "shape": "H19-O1-C2-C3 156°; O1-C2-C3-C4 62°; O1-C2-C12-C13 174°", "energy_above_the_lowest_kj_per_mol": 3.66}
{"conformer": "3", "shape": "H19-O1-C2-C3 -35°; O1-C2-C3-C4 -179°; O1-C2-C12-C13 160°; hydrogen bond O1-H···N11 2.07 Å", "energy_above_the_lowest_kj_per_mol": 4.71}
{"conformer": "4", "shape": "H19-O1-C2-C3 -170°; O1-C2-C3-C4 -55°; O1-C2-C12-C13 -70°", "energy_above_the_lowest_kj_per_mol": 5.53}
{"conformer": "5", "shape": "H19-O1-C2-C3 174°; O1-C2-C3-C4 62°; O1-C2-C12-C13 -49°", "energy_above_the_lowest_kj_per_mol": 5.84}

**O[C@@H]([C@@H]1Cc2nc[nH]c2CN1)[C@@]12CCCC[C@H]1C2**

{"conformer": "1", "shape": "H19-O1-C2-C3 67°; O1-C2-C3-C4 74°; O1-C2-C12-C13 -31°; C2 on C12 axial; C18 on C12 equatorial; C18 on C17 equatorial", "energy_above_the_lowest_kj_per_mol": 0.00}
{"conformer": "2", "shape": "H19-O1-C2-C3 30°; O1-C2-C3-C4 66°; O1-C2-C12-C13 -27°; hydrogen bond O1-H···N11 2.13 Å", "energy_above_the_lowest_kj_per_mol": 1.40}
{"conformer": "3", "shape": "H19-O1-C2-C3 -35°; O1-C2-C3-C4 -180°; O1-C2-C12-C13 -37°; hydrogen bond O1-H···N11 2.07 Å", "energy_above_the_lowest_kj_per_mol": 2.82}
{"conformer": "4", "shape": "H19-O1-C2-C3 -68°; O1-C2-C3-C4 68°; O1-C2-C12-C13 -32°", "energy_above_the_lowest_kj_per_mol": 4.63}
{"conformer": "5", "shape": "H19-O1-C2-C3 177°; O1-C2-C3-C4 179°; O1-C2-C12-C13 -42°; hydrogen bond N11-H···O1 2.18 Å", "energy_above_the_lowest_kj_per_mol": 8.50}

**O[C@@H]([C@H]1Cc2nc[nH]c2CN1)[C@@]12CCCC[C@@H]1C2**

{"conformer": "1", "shape": "H19-O1-C2-C3 36°; O1-C2-C3-C4 -179°; O1-C2-C12-C13 -67°; hydrogen bond O1-H···N11 2.13 Å", "energy_above_the_lowest_kj_per_mol": 0.00}
{"conformer": "2", "shape": "H19-O1-C2-C3 36°; O1-C2-C3-C4 -179°; O1-C2-C12-C13 149°; hydrogen bond O1-H···N11 2.07 Å", "energy_above_the_lowest_kj_per_mol": 10.31}
{"conformer": "3", "shape": "H19-O1-C2-C3 38°; O1-C2-C3-C4 179°; O1-C2-C12-C13 -61°; hydrogen bond O1-H···N11 2.14 Å", "energy_above_the_lowest_kj_per_mol": 14.12}
{"conformer": "4", "shape": "H19-O1-C2-C3 -90°; O1-C2-C3-C4 -176°; O1-C2-C12-C13 -73°", "energy_above_the_lowest_kj_per_mol": 17.23}
{"conformer": "5", "shape": "H19-O1-C2-C3 -171°; O1-C2-C3-C4 174°; O1-C2-C12-C13 -66°", "energy_above_the_lowest_kj_per_mol": 20.66}

**O[C@@H]([C@@H]1SC[C@@H]2CCCC[C@@]23NCCCC[C@H]13)[C@@H]1NCCCO1**

{"conformer": "1", "shape": "H24-O1-C2-C3 -97°; O1-C2-C3-S4 46°; O1-C2-C18-N19 -50°; hydrogen bond O1-H···N19 2.14 Å", "energy_above_the_lowest_kj_per_mol": 0.00}
{"conformer": "2", "shape": "H24-O1-C2-C3 -160°; O1-C2-C3-S4 46°; O1-C2-C18-N19 170°; hydrogen bond O1-H···O23 2.05 Å", "energy_above_the_lowest_kj_per_mol": 1.30}
{"conformer": "3", "shape": "H24-O1-C2-C3 -78°; O1-C2-C3-S4 40°; O1-C2-C18-N19 70°; hydrogen bond O1-H···O23 2.20 Å", "energy_above_the_lowest_kj_per_mol": 14.42}
{"conformer": "4", "shape": "H24-O1-C2-C3 36°; O1-C2-C3-S4 -54°; O1-C2-C18-N19 -78°", "energy_above_the_lowest_kj_per_mol": 14.93}
{"conformer": "5", "shape": "H24-O1-C2-C3 -168°; O1-C2-C3-S4 177°; O1-C2-C18-N19 164°; hydrogen bond O1-H···O23 2.00 Å", "energy_above_the_lowest_kj_per_mol": 16.84}

**O[C@@H]([C@@H]1SC[C@H]2CCCC[C@@]23NCCCC[C@@H]13)[C@H]1NCCCO1**

{"conformer": "1", "shape": "H24-O1-C2-C3 -158°; O1-C2-C3-S4 64°; O1-C2-C18-N19 53°; hydrogen bond O1-H···N19 2.16 Å", "energy_above_the_lowest_kj_per_mol": 0.00}
{"conformer": "2", "shape": "H24-O1-C2-C3 44°; O1-C2-C3-S4 -47°; O1-C2-C18-N19 -55°", "energy_above_the_lowest_kj_per_mol": 3.06}
{"conformer": "3", "shape": "H24-O1-C2-C3 54°; O1-C2-C3-S4 -50°; O1-C2-C18-N19 -57°", "energy_above_the_lowest_kj_per_mol": 15.49}
{"conformer": "4", "shape": "H24-O1-C2-C3 -173°; O1-C2-C3-S4 -47°; O1-C2-C18-N19 -63°; hydrogen bond O1-H···O23 2.18 Å", "energy_above_the_lowest_kj_per_mol": 16.64}
{"conformer": "5", "shape": "H24-O1-C2-C3 48°; O1-C2-C3-S4 -54°; O1-C2-C18-N19 140°", "energy_above_the_lowest_kj_per_mol": 16.69}

**O[C@@H]([C@@H]1OC[C@@H]2CC[C@@H]21)C(F)(F)F**

{"conformer": "1", "shape": "H14-O1-C2-C3 -32°; O1-C2-C3-O4 35°; O1-C2-C10-F11 175°; hydrogen bond O1-H···O4 2.00 Å", "energy_above_the_lowest_kj_per_mol": 0.00}
{"conformer": "2", "shape": "H14-O1-C2-C3 43°; O1-C2-C3-O4 -56°; O1-C2-C10-F11 174°; hydrogen bond O1-H···O4 2.18 Å", "energy_above_the_lowest_kj_per_mol": 2.10}